# Computed geometry (isolated molecules, Å, at the energy minimum)

## O=C(Nc1cnsc1)[C@]12CC[C@@H]1CCO2, C10H12N2O2S

Rotational constants (GHz): 1.352, 0.295, 0.270

27
O=C(Nc1cnsc1)[C@]12CC[C@@H]1CCO2
O -1.6016 0.1297 -0.7717
C -0.4286 -0.0842 -0.5164
N 0.5973 0.5386 -1.1570
C 0.4614 1.4733 -2.1828
C 1.5934 2.0597 -2.8117
N 1.3465 2.9340 -3.7634
S -0.2798 3.0845 -3.9401
C -0.6974 1.9677 -2.7290
C 0.0584 -1.1076 0.5226
C -0.7164 -2.4432 0.2994
C -1.7857 -1.8664 1.2978
C -0.6032 -1.0346 1.8669
C -0.1218 0.3116 2.3630
C 1.3632 0.1554 1.8829
O 1.4263 -0.8570 0.8140
H 1.5205 0.2669 -0.8569
H 2.6210 1.8324 -2.5596
H -1.7080 1.7170 -2.4633
H -1.0364 -2.6554 -0.7164
H -0.1803 -3.2875 0.7260
H -2.5346 -1.2843 0.7768
H -2.2394 -2.5720 1.9869
H -0.0459 -1.7731 2.4526
H -0.6156 1.1421 1.8610
H -0.1607 0.4662 3.4387
H 1.7649 1.0897 1.4935
H 2.0023 -0.2033 2.6862

## O=C(Nc1cnsc1)Nc1cc2nccnc2nn1, C10H7N7OS

Rotational constants (GHz): 1.151, 0.137, 0.122

26
O=C(Nc1cnsc1)Nc1cc2nccnc2nn1
O -1.9001 -1.3487 2.6804
C -1.0866 -0.8762 1.9108
N 0.1947 -0.5650 2.2123
C 0.7611 -0.7521 3.4748
C 2.1164 -0.4076 3.7298
N 2.5535 -0.6252 4.9518
S 1.3338 -1.2601 5.8502
C 0.1748 -1.2590 4.6072
N -1.4916 -0.6230 0.5890
C -0.8357 -0.1088 -0.5087
C -1.5038 0.0297 -1.7165
C -0.7797 0.5528 -2.7771
N -1.3664 0.7216 -4.0064
C -0.5872 1.2173 -4.9249
C 0.7822 1.5673 -4.6871
N 1.3609 1.4186 -3.5298
C 0.5705 0.8995 -2.5454
N 1.1574 0.7402 -1.3438
N 0.4625 0.2470 -0.3549
H 0.7566 -0.1770 1.4606
H 2.7906 0.0120 2.9950
H -0.8354 -1.6055 4.7263
H -2.4532 -0.8889 0.4596
H -2.5398 -0.2498 -1.8470
H -1.0109 1.3651 -5.9106
H 1.3754 1.9757 -5.4956

## O=C(Nc1cnsc1)Nc1nnns1, C5H4N6OS2

Rotational constants (GHz): 1.668, 0.240, 0.210

18
O=C(Nc1cnsc1)Nc1nnns1
O -1.2133 1.8217 0.9261
C -0.7772 1.0146 0.1343
N 0.0899 0.0160 0.4008
C 0.6202 -0.2302 1.6717
C 1.5210 -1.3066 1.8920
N 1.9627 -1.4511 3.1227
S 1.3020 -0.2836 4.0694
C 0.3945 0.4559 2.8380
N -1.2048 1.1058 -1.2126
C -0.8697 0.3410 -2.2839
N -0.0386 -0.6789 -2.2368
N 0.1067 -1.2512 -3.4546
N -0.5527 -0.7368 -4.4073
S -1.4737 0.5842 -3.8654
H 0.3671 -0.5840 -0.3684
H 1.8541 -1.9943 1.1262
H -0.2354 1.3133 2.9896
H -1.8527 1.8643 -1.3419

## O=C(Nc1cnsc1OC(F)(F)F)c1ccc(Br)c(C(F)F)c1, C12H6BrF5N2O2S

Rotational constants (GHz): 0.383, 0.085, 0.072

29
O=C(Nc1cnsc1OC(F)(F)F)c1ccc(Br)c(C(F)F)c1
O 1.4339 -0.9707 2.2212
C 0.9372 -0.5162 1.2092
N 0.3232 0.7061 1.1649
C 0.1192 1.5437 2.2568
C 0.4406 1.3127 3.6250
N 0.1272 2.2867 4.4577
S -0.5672 3.5392 3.6588
C -0.4670 2.7769 2.1356
O -0.8278 3.3654 0.9403
C -2.1308 3.2123 0.5739
F -2.3008 3.8714 -0.5499
F -2.9674 3.6790 1.4876
F -2.4293 1.9287 0.3689
C 0.9630 -1.2621 -0.0863
C 1.9333 -2.2525 -0.2301
C 2.0121 -2.9905 -1.3998
C 1.1057 -2.7451 -2.4253
Br 1.2415 -3.7747 -4.0003
C 0.1176 -1.7730 -2.2955
C -0.8893 -1.5327 -3.3845
F -1.4943 -0.3305 -3.2083
F -1.8646 -2.4762 -3.3331
C 0.0565 -1.0344 -1.1172
H 0.0212 1.0579 0.2731
H 0.9118 0.4199 3.9982
H 2.6178 -2.4317 0.5861
H 2.7661 -3.7533 -1.5228
H -0.4538 -1.5519 -4.3810
H -0.7354 -0.3044 -1.0230

## O=C(Nc1cnsc1Oc1cnno1)[C@]12CCN[C@H]1CCCOC2, C14H17N5O4S

Rotational constants (GHz): 0.337, 0.197, 0.140

41
O=C(Nc1cnsc1Oc1cnno1)[C@]12CCN[C@H]1CCCOC2
O 2.8001 0.6428 -0.5542
C 1.6157 0.3779 -0.6521
N 1.1509 -0.8979 -0.8002
C 1.9348 -2.0438 -0.8013
C 3.3543 -2.1535 -0.7212
N 3.8432 -3.3784 -0.7457
S 2.6332 -4.4823 -0.8582
C 1.4020 -3.3034 -0.8814
O 0.0680 -3.6281 -1.0437
C -0.7431 -3.4635 0.0037
C -2.0641 -3.7842 0.1015
N -2.4438 -3.3996 1.3563
N -1.5105 -2.8916 2.0048
O -0.3079 -2.9119 1.1115
C 0.5329 1.4523 -0.5473
C 1.0777 2.8155 -1.0420
C 0.9931 3.7433 0.1712
N -0.0687 3.1312 0.9663
C 0.2552 1.7066 0.9611
C -0.8153 0.8714 1.6581
C -2.2212 1.0350 1.0863
C -2.5008 0.1069 -0.0855
O -1.3889 -0.0609 -0.9635
C -0.7397 1.1441 -1.3469
H 0.1410 -0.9993 -0.8344
H 4.0215 -1.3117 -0.6490
H -2.7276 -4.2416 -0.6047
H 0.4493 3.1872 -1.8522
H 2.0955 2.7189 -1.4074
H 1.9541 3.7446 0.6987
H 0.7399 4.7676 -0.0947
H -0.0900 3.4934 1.9117
H 1.2079 1.5238 1.4809
H -0.5176 -0.1796 1.6561
H -0.8191 1.1807 2.7058
H -2.9647 0.8142 1.8536
H -2.3641 2.0767 0.8002
H -2.7228 -0.8982 0.2697
H -3.3599 0.4629 -0.6614
H -0.4784 1.0423 -2.4019
H -1.4219 1.9898 -1.2486

## O=C(Nc1cnsc1S)[C@H]1C[C@H]2CSCC[C@H]2CO1, C12H16N2O2S3

Rotational constants (GHz): 0.473, 0.165, 0.164

35
O=C(Nc1cnsc1S)[C@H]1C[C@H]2CSCC[C@H]2CO1
O -1.5663 -0.8023 -2.0020
C -0.4860 -0.9912 -1.4766
N -0.2158 -2.0119 -0.6166
C -1.1210 -2.9588 -0.1554
C -2.4870 -3.1038 -0.5303
N -3.1378 -4.0849 0.0670
S -2.1456 -4.8766 1.1013
C -0.7742 -3.9159 0.7751
S 0.7712 -4.0778 1.5839
C 0.7339 -0.1164 -1.7855
C 0.3655 1.3446 -2.0112
C 0.1545 2.1296 -0.7141
C -1.1780 1.8051 -0.0416
S -1.4775 2.8310 1.4141
C 0.0043 2.3535 2.3281
C 1.2764 2.6263 1.5363
C 1.3618 1.8862 0.2005
C 1.5687 0.3937 0.3964
O 1.7782 -0.2914 -0.8398
H 0.7298 -2.0628 -0.2640
H -2.9922 -2.4770 -1.2455
H 1.3329 -4.9228 0.7078
H 1.1353 -0.5195 -2.7179
H 1.1880 1.8054 -2.5604
H -0.5225 1.3801 -2.6413
H 0.1271 3.1930 -0.9645
H -2.0011 1.9961 -0.7289
H -1.2536 0.7587 0.2550
H -0.0061 2.9427 3.2439
H -0.0777 1.3038 2.6144
H 1.3342 3.6988 1.3426
H 2.1444 2.3608 2.1475
H 2.2477 2.2531 -0.3269
H 2.4671 0.2041 0.9816
H 0.7216 -0.0535 0.9271